Bonds broken and formed (calculated, isolated molecules, 298.15 K, bond dissociation enthalpies in kJ/mol, ±1.5 to 3 kJ/mol)

CS(=O)(=O)c1ccc(OCc2nnc([N+](=O)[O-])nc2N)cc1 + ClCl → Cl + CS(=O)(=O)c1ccc(OCc2nnc([N+](=O)[O-])nc2N)cc1Cl; broken H-C in CS(=O)(=O)c1ccc(OCc2nnc([N+](=O)[O-])nc2N)cc1 480.5, Cl-Cl in ClCl 242.0; formed H-Cl in Cl 431.1, C-Cl in CS(=O)(=O)c1ccc(OCc2nnc([N+](=O)[O-])nc2N)cc1Cl 395.3; ΔH 722.5 - 826.4 = -103.9 kJ/mol

N#Cc1cccc(C(=O)NCBr)c1 + F → FCBr + N#Cc1cccc(C(N)=O)c1; broken C-N in N#Cc1cccc(C(=O)NCBr)c1 394.1, F-H in F 570.3; formed C-F in FCBr 458.1, N-H in N#Cc1cccc(C(N)=O)c1 464.3; ΔH 964.4 - 922.4 = 42.0 kJ/mol

CC(=O)Oc1nc(S(C)(=O)=O)cs1 + C → CC(C)=O + CS(=O)(=O)c1csc(O)n1; broken C-O in CC(=O)Oc1nc(S(C)(=O)=O)cs1 281.8, C-H in C 438.0; formed C-C in CC(C)=O 352.2, O-H in CS(=O)(=O)c1csc(O)n1 335.4; ΔH 719.8 - 687.6 = 32.2 kJ/mol

COCC=NC(C)=O + C → CC + CC(=O)N=CCO; broken C-O in COCC=NC(C)=O 351.8, C-H in C 438.0; formed C-C in CC 376.5, O-H in CC(=O)N=CCO 455.0; ΔH 789.8 - 831.5 = -41.7 kJ/mol

NCO + [H][H] → N + CO; broken N-C in NCO 368.7, H-H in [H][H] 435.4; formed N-H in N 448.6, C-H in CO 401.6; ΔH 804.1 - 850.2 = -46.1 kJ/mol

CC(C(=O)O)c1ccccc1 + OO → Oc1ccccc1 + CC(O)C(=O)O; broken C-C in CC(C(=O)O)c1ccccc1 395.1, O-O in OO 209.5; formed C-O in Oc1ccccc1 465.9, C-O in CC(O)C(=O)O 372.4; ΔH 604.6 - 838.3 = -233.7 kJ/mol

CC(C)c1cccc(C(C)C)n1 + C → CC(C)c1cccc(C(C)(C)C)n1 + [H][H]; broken C-H in CC(C)c1cccc(C(C)C)n1 363.2, C-H in C 438.0; formed C-C in CC(C)c1cccc(C(C)(C)C)n1 319.4, H-H in [H][H] 435.4; ΔH 801.2 - 754.8 = 46.4 kJ/mol